## Calculated isomers (isolated molecules, 298.15 K)

### C10H14O3S (±0.2 kcal/mol)

isomer                             enthalpy above the lowest of these (kcal/mol)
CC(=O)C[C@@H](O)[C@H](O)Cc1cccs1   0.0
CC(=O)C[C@@H](O)[C@@H](O)Cc1cccs1  0.0

### C13H13N (±0.2 kcal/mol)

isomer                       enthalpy above the lowest of these (kcal/mol)
C=C(C)/C=C(/C)c1ccc(C#N)cc1  0.3
C=C(C)/C=C(\C)c1ccc(C#N)cc1  0.0

### C15H14O (±0.3 kcal/mol)

isomer                     enthalpy above the lowest of these (kcal/mol)
Oc1cccc(/C=C\Cc2ccccc2)c1  1.2
Oc1cccc(/C=C/Cc2ccccc2)c1  0.0

### C9H8N4O2 (±0.7 kcal/mol)

isomer                                enthalpy above the lowest of these (kcal/mol)
CC(=O)Nc1ccc(C(=O)N=[N+]=[N-])cc1     27.1
COC(=O)Nc1cc2nccnc2cn1                0.0
Nc1cc(-c2ccc([N+](=O)[O-])cc2)n[nH]1  76.6

### C10H11ClN6O2Si (±0.3 kcal/mol)

isomer                                      enthalpy above the lowest of these (kcal/mol)
C[Si](C)(C)c1c(/C(Cl)=N\O)nnc2nn(C#CO)nc12  2.8
C[Si](C)(C)c1c(/C(Cl)=N/O)nnc2nn(C#CO)nc12  0.0

### C12H14O3 (±0.7 kcal/mol)

isomer                          enthalpy above the lowest of these (kcal/mol)
C=C(CO/C=C\c1ccco1)CC(C)=O      50.4
CC(=O)O[C@@H](C=O)Cc1ccc(C)cc1  0.0
C=C(CO/C=C/OC)Oc1ccccc1         65.5
C=C(CO/C=C/Oc1ccccc1)OC         62.6
C=C(O)CO/C=C\c1ccc(OC)cc1       47.8
C=C(CO/C=C/CO)Oc1ccccc1         53.6

### C12H12O4 (±0.3 kcal/mol)

isomer                                  enthalpy above the lowest of these (kcal/mol)
O=C(/C=C/[C@@H](O)Oc1ccccc1)[C@H]1CO1   0.0
O=C(/C=C\[C@@H](O)Oc1ccccc1)[C@@H]1CO1  0.6
O=C(/C=C\[C@@H](O)Oc1ccccc1)[C@H]1CO1   1.5
O=C(/C=C/[C@@H](O)Oc1ccccc1)[C@@H]1CO1  0.2

### C8H14O2Si (±0.5 kcal/mol)

isomer                           enthalpy above the lowest of these (kcal/mol)
C[Si](C)(C)CC(=C=O)[C@@H]1CO1    30.6
C#CCC(=O)[C@@H](O)[Si](C)(C)C    26.5
C[Si](C)(C)C(=C=O)C[C@@H]1CO1    21.6
C[Si](C)(C)[C@@H]1C=C(C(=O)O)C1  0.0
C[Si](C)(C)C1=C[C@@H](C(=O)O)C1  0.8
C=C[C@@H]([SiH3])OC(=O)CC(=C)C   35.7